Reaction energies, computed (isolated molecules, 298.15 K, from a machine-learned potential, ±0.02 eV)

| reaction | type | reaction enthalpy (eV) |
| --- | --- | --- |
| CCC=NCN + chlorine (ClCl) ⇌ CCC=NC(N)Cl + hydrogen chloride (Cl) | chlorination of a saturated carbon | -1.504 |